**Calculated effects of one substituent (isolated molecules)**

Length of the C-C bond

{"substituent": "hydroxymethyl", "molecule": "NC(=O)CNC(=O)CCO", "length_of_the_c_c_bond_angstrom": 1.504}
{"substituent": "ethyl", "molecule": "CCCC(=O)NCC(N)=O", "length_of_the_c_c_bond_angstrom": 1.510}
{"substituent": "methyl", "molecule": "CCC(=O)NCC(N)=O", "length_of_the_c_c_bond_angstrom": 1.511}
{"substituent": "amino", "molecule": "NCC(=O)NCC(N)=O", "length_of_the_c_c_bond_angstrom": 1.518}
{"substituent": "dimethylamino", "molecule": "CN(C)CC(=O)NCC(N)=O", "length_of_the_c_c_bond_angstrom": 1.518}
{"substituent": "mercapto", "molecule": "NC(=O)CNC(=O)CS", "length_of_the_c_c_bond_angstrom": 1.519}
{"substituent": "phenoxy", "molecule": "NC(=O)CNC(=O)COc1ccccc1", "length_of_the_c_c_bond_angstrom": 1.519}
{"substituent": "acetyl", "molecule": "CC(=O)CC(=O)NCC(N)=O", "length_of_the_c_c_bond_angstrom": 1.519}
{"substituent": "methoxycarbonyl", "molecule": "COC(=O)CC(=O)NCC(N)=O", "length_of_the_c_c_bond_angstrom": 1.520}
{"substituent": "trifluoromethyl", "molecule": "NC(=O)CNC(=O)CC(F)(F)F", "length_of_the_c_c_bond_angstrom": 1.520}
{"substituent": "4-methylphenyl", "molecule": "Cc1ccc(CC(=O)NCC(N)=O)cc1", "length_of_the_c_c_bond_angstrom": 1.521}
{"substituent": "nitro", "molecule": "NC(=O)CNC(=O)C[N+](=O)[O-]", "length_of_the_c_c_bond_angstrom": 1.525}

Length of the C:N bond

{"substituent": "bromo", "molecule": "CCc1cc(Br)no1", "length_of_the_c_n_bond_angstrom": 1.304}
{"substituent": "chloro", "molecule": "CCc1cc(Cl)no1", "length_of_the_c_n_bond_angstrom": 1.305}
{"substituent": "H", "molecule": "CCc1ccno1", "length_of_the_c_n_bond_angstrom": 1.307}
{"substituent": "ethyl", "molecule": "CCc1cc(CC)on1", "length_of_the_c_n_bond_angstrom": 1.308}
{"substituent": "allyl", "molecule": "C=CCc1cc(CC)on1", "length_of_the_c_n_bond_angstrom": 1.308}
{"substituent": "hydroxymethyl", "molecule": "CCc1cc(CO)no1", "length_of_the_c_n_bond_angstrom": 1.308}
{"substituent": "amino", "molecule": "CCc1cc(N)no1", "length_of_the_c_n_bond_angstrom": 1.309}
{"substituent": "methylthio", "molecule": "CCc1cc(SC)no1", "length_of_the_c_n_bond_angstrom": 1.310}
{"substituent": "acetamido", "molecule": "CCc1cc(NC(C)=O)no1", "length_of_the_c_n_bond_angstrom": 1.311}
{"substituent": "phenyl", "molecule": "CCc1cc(-c2ccccc2)no1", "length_of_the_c_n_bond_angstrom": 1.313}
{"substituent": "vinyl", "molecule": "C=Cc1cc(CC)on1", "length_of_the_c_n_bond_angstrom": 1.313}
{"substituent": "dimethylamino", "molecule": "CCc1cc(N(C)C)no1", "length_of_the_c_n_bond_angstrom": 1.315}

Length of the N-N bond

{"substituent": "propargyl", "molecule": "C#CCCN(C)[N+](=O)[O-]", "length_of_the_n_n_bond_angstrom": 1.360}
{"substituent": "cyanomethyl", "molecule": "CN(CCC#N)[N+](=O)[O-]", "length_of_the_n_n_bond_angstrom": 1.366}
{"substituent": "dimethylamino", "molecule": "CN(C)CN(C)[N+](=O)[O-]", "length_of_the_n_n_bond_angstrom": 1.370}
{"substituent": "allyl", "molecule": "C=CCCN(C)[N+](=O)[O-]", "length_of_the_n_n_bond_angstrom": 1.373}
{"substituent": "hydroxymethyl", "molecule": "CN(CCO)[N+](=O)[O-]", "length_of_the_n_n_bond_angstrom": 1.375}
{"substituent": "4-aminophenyl", "molecule": "CN(Cc1ccc(N)cc1)[N+](=O)[O-]", "length_of_the_n_n_bond_angstrom": 1.379}
{"substituent": "4-methylphenyl", "molecule": "Cc1ccc(CN(C)[N+](=O)[O-])cc1", "length_of_the_n_n_bond_angstrom": 1.380}
{"substituent": "hydroxy", "molecule": "CN(CO)[N+](=O)[O-]", "length_of_the_n_n_bond_angstrom": 1.380}
{"substituent": "methoxycarbonyl", "molecule": "COC(=O)CN(C)[N+](=O)[O-]", "length_of_the_n_n_bond_angstrom": 1.384}
{"substituent": "2-furyl", "molecule": "CN(Cc1ccco1)[N+](=O)[O-]", "length_of_the_n_n_bond_angstrom": 1.385}
{"substituent": "carboxy", "molecule": "CN(CC(=O)O)[N+](=O)[O-]", "length_of_the_n_n_bond_angstrom": 1.386}
{"substituent": "ethynyl", "molecule": "C#CCN(C)[N+](=O)[O-]", "length_of_the_n_n_bond_angstrom": 1.394}